# Computed conformers (gas phase, atoms numbered as in the SMILES, hydrogens last, ±0.004 eV)

## S[C@@H]1CC[C@@H]1c1ccco1

conformer,shape,ΔE (eV)
1,H11-S1-C2-C3 55°; C4-C5-C6-C7 146°,0.000
2,H11-S1-C2-C3 160°; C4-C5-C6-C7 -1°,0.030
3,H11-S1-C2-C3 -71°; C4-C5-C6-C7 -13°,0.063
4,H11-S1-C2-C3 -171°; C4-C5-C6-C7 146°,0.065
5,H11-S1-C2-C3 57°; C4-C5-C6-C7 -4°,0.067

## S[C@@H]1CC[C@H]1c1ccco1

conformer,shape,ΔE (eV)
1,H11-S1-C2-C3 50°; C4-C5-C6-C7 -132°,0.000
2,H11-S1-C2-C3 -83°; C4-C5-C6-C7 -130°,0.035
3,H11-S1-C2-C3 52°; C4-C5-C6-C7 55°,0.063
4,H11-S1-C2-C3 167°; C4-C5-C6-C7 -3°,0.106
5,H11-S1-C2-C3 -68°; C4-C5-C6-C7 -133°,0.122

## S[C@@H]1CC[C@H]1c1cccs1

conformer,shape,ΔE (eV)
1,H11-S1-C2-C3 -179°; C4-C5-C6-C7 -133°,0.000
2,H11-S1-C2-C3 -179°; C4-C5-C6-C7 4°,0.011
3,H11-S1-C2-C3 -82°; C4-C5-C6-C7 -138°,0.030
4,H11-S1-C2-C3 -87°; C4-C5-C6-C7 -11°,0.047
5,H11-S1-C2-C3 -81°; C4-C5-C6-C7 140°,0.054

## [SiH3]C1CCC1

conformer,shape,ΔE (eV)
1,differs in other angles,0.000
2,differs in other angles,0.002

## [SiH3][C@@H]1CC[C@H]1Br

conformer,shape,ΔE (eV)
1,differs in other angles,0.000
2,differs in other angles,0.042

## [SiH3][C@@H]1CC[C@H]1C1CC1

conformer,shape,ΔE (eV)
1,C4-C5-C6-C7 -92°,0.000
2,C4-C5-C6-C7 37°,0.028
3,C4-C5-C6-C7 69°,0.031